Isomers (computed, isolated molecules, 298.15 K):

**C6H7FO2 (±1.7 kJ/mol)**

isomer: relative enthalpy (kJ/mol)
O=C(O)[C@H]1CCC=C1F: 0.0
COC(=O)C1=C[C@H](F)C1: 133.2

**C3H5BrOS (±1.2 kJ/mol)**

CSCC(=O)Br: 0.0
O=C[C@H](Br)CS: 28.8
CS[C@H]1O[C@@H]1Br: 134.9

**C5H8F3NO (±0.8 kJ/mol)**

COC[C@H]1N[C@@H]1C(F)(F)F: 0.0
COC[C@H]1N[C@H]1C(F)(F)F: 13.0

**C9H8N6O (±3 kJ/mol)**

O=C(Nc1cccnc1)Nc1cncnn1: 0.0
O=C(Nc1ccccn1)Nc1ccnnn1: 22.6

**C9H8F3NS (±3 kJ/mol)**

NC(=S)Cc1ccc(C(F)(F)F)cc1: 0.0
N=C(S)Cc1ccc(C(F)(F)F)cc1: 35.1
N=C(CS)c1ccc(C(F)(F)F)cc1: 44.7
NCC(=S)c1ccc(C(F)(F)F)cc1: 68.5
FC(F)(F)c1ccc(/C=N/CS)cc1: 70.9
Nc1ccc(CC(=S)C(F)(F)F)cc1: 79.4
FC(F)(F)c1ccc([C@H]2N[C@@H]2S)cc1: 117.9

**C7H9F3O2 (±2 kJ/mol)**

CCCC(=O)/C=C(\O)C(F)(F)F: 0.0
CCCC(=O)C(=O)CC(F)(F)F: 0.4
O=C(/C=C/CC(F)(F)F)CCO: 32.7
O=C(/C=C/CCO)CC(F)(F)F: 50.3
COCC(=O)/C=C/CC(F)(F)F: 92.0
COC/C=C/C(=O)CC(F)(F)F: 93.8

**C9H12O3S (±1 kJ/mol)**

C=CO[C@H](/C=C/C#CC)S(C)(=O)=O: 0.0
C=CO[C@H](/C=C\C#CC)S(C)(=O)=O: 1.6

**C7H8OS (±0.8 kJ/mol)**

SC/C=C/c1ccco1: 0.0
SC/C=C\c1ccco1: 5.9